# Computed isomers (gas phase, 298.15 K)

## C6H5F3O3 (±0.9 kJ/mol)

isomer: ΔH relative to the lowest isomer listed (kJ/mol)
O=C[C@H]1C[C@H](C(F)(F)F)C(=O)O1: 0.0
O=C[C@H]1C[C@@H](C(F)(F)F)C(=O)O1: 0.4

## C3H6BF2NO4 (±2 kJ/mol)

O=C(O)[C@H](NB(O)O)C(F)F: 0.0
O=C(O)[C@H](NC(F)F)B(O)O: 74.0

## C6H12FN (±0.8 kJ/mol)

C/N=C(\CF)C(C)C: 0.0
C/N=C(/CF)C(C)C: 1.3

## C8H11F3N2O2 (±1 kJ/mol)

C#C[C@H]1[C@@H](O)N[C@H](COC(F)(F)F)N1C: 5.5
C#C[C@H]1[C@H](O)N[C@H](COC(F)(F)F)N1C: 0.0
C#C[C@H]1[C@@H](O)N[C@@H](COC(F)(F)F)N1C: 3.2
C#C[C@H]1[C@H](O)N[C@@H](COC(F)(F)F)N1C: 5.4

## C10H12O3S (±3 kJ/mol)

CC(=O)O[C@H](c1ccccc1)[S@](C)=O: 17.9
O=S(=O)(c1ccccc1)[C@H]1CCCO1: 46.9
CS(=O)(=O)C[C@H](C=O)c1ccccc1: 20.8
CS(=O)(=O)[C@H](C=O)Cc1ccccc1: 29.6
CC(=O)[C@H](c1ccccc1)S(C)(=O)=O: 0.0

## C10H9F3S (±1 kJ/mol)

CS/C=C/c1ccc(C(F)(F)F)cc1: 0.0
CS/C=C\c1ccc(C(F)(F)F)cc1: 0.9